Computed electron affinities of radicals (gas phase, 298.15 K, ±2 kJ/mol)

radical                     anion                        electron affinity (kJ/mol)
CC(C)[N]c1cnns1             CC(C)[N-]c1cnns1             233.8
CC(C)[N]c1ncon1             CC(C)[N-]c1ncon1             217.6
CC(C)[N]c1nn[nH]n1          CC(C)[N-]c1nn[nH]n1          199.7
CC(C)NC1=N[N]N=N1           CC(C)Nc1nn[n-]n1             298.8
CC(C)[N]c1nncc2sccc12       CC(C)[N-]c1nncc2sccc12       237.7
CC(C)OB([O])c1nccnc1C(N)=O  CC(C)OB([O-])c1nccnc1C(N)=O  309.5
CC(C)OB([O])c1ncno1         CC(C)OB([O-])c1ncno1         376.3